## Bond strengths, calculated (isolated molecules, 298.15 K, some bonds left out, machine-learned potential, ±3 kJ/mol)

### Cc1cccc(C(F)(F)F)c1C(=O)OC[Si](C)(C)C

bond: radicals formed; bond dissociation enthalpy (kJ/mol)
C-O: Cc1cccc(C(F)(F)F)c1C([O])=O + [CH2][Si](C)(C)C; 357
C-Si: [CH2]OC(=O)c1c(C)cccc1C(F)(F)F + C[Si](C)C; 370
C-O: Cc1cccc(C(F)(F)F)c1[C]=O + C[Si](C)(C)C[O]; 377
C-H: [CH2]c1cccc(C(F)(F)F)c1C(=O)OC[Si](C)(C)C + [H]; 380
C-Si: Cc1cccc(C(F)(F)F)c1C(=O)OC[Si](C)C + [CH3]; 391
C-H: Cc1cccc(C(F)(F)F)c1C(=O)O[CH][Si](C)(C)C + [H]; 393
C-H: [CH2][Si](C)(C)COC(=O)c1c(C)cccc1C(F)(F)F + [H]; 425
C-C: Cc1[c]c(C(F)(F)F)ccc1 + C[Si](C)(C)CO[C]=O; 431
C-C: [CH3] + C[Si](C)(C)COC(=O)c1[c]cccc1C(F)(F)F; 440
C-C: Cc1ccc[c]c1C(=O)OC[Si](C)(C)C + F[C](F)F; 447
C-H: Cc1[c]ccc(C(F)(F)F)c1C(=O)OC[Si](C)(C)C + [H]; 473
C-H: Cc1c[c]cc(C(F)(F)F)c1C(=O)OC[Si](C)(C)C + [H]; 474
C-H: Cc1cc[c]c(C(F)(F)F)c1C(=O)OC[Si](C)(C)C + [H]; 478
C-F: Cc1cccc([C](F)F)c1C(=O)OC[Si](C)(C)C + [F]; 499

### Cc1cccc(CCCc2cccc3cnncc23)c1

C-C: [CH2]Cc1cccc(C)c1 + [CH2]c1cccc2cnncc12; 330
C-C: [CH2]c1cccc(C)c1 + [CH2]Cc1cccc2cnncc12; 332
C-H: Cc1cccc([CH]CCc2cccc3cnncc23)c1 + [H]; 366
C-H: Cc1cccc(CC[CH]c2cccc3cnncc23)c1 + [H]; 369
C-H: [CH2]c1cccc(CCCc2cccc3cnncc23)c1 + [H]; 376
C-H: Cc1cccc(C[CH]Cc2cccc3cnncc23)c1 + [H]; 405
C-C: [CH3] + [c]1cccc(CCCc2cccc3cnncc23)c1; 433
C-C: Cc1c[c]ccc1 + [CH2]CCc1cccc2cnncc12; 437
C-H: Cc1cccc(CCCc2cccc3cnn[c]c23)c1 + [H]; 443
C-C: [CH2]CCc1cccc(C)c1 + [c]1cccc2cnncc12; 443
C-H: Cc1cccc(CCCc2cccc3[c]nncc23)c1 + [H]; 447
C-H: Cc1[c]c(CCCc2cccc3cnncc23)ccc1 + [H]; 464
C-H: Cc1cccc(CCCc2[c]ccc3cnncc23)c1 + [H]; 469
C-H: Cc1cc[c]c(CCCc2cccc3cnncc23)c1 + [H]; 469
C-H: Cc1c[c]cc(CCCc2cccc3cnncc23)c1 + [H]; 470
C-H: Cc1cccc(CCCc2c[c]cc3cnncc23)c1 + [H]; 471
C-H: Cc1[c]ccc(CCCc2cccc3cnncc23)c1 + [H]; 473
C-H: Cc1cccc(CCCc2cc[c]c3cnncc23)c1 + [H]; 477

### Cc1cccc(N(C=NO)OC(F)F)c1

N-O: Cc1cccc([N]C=NO)c1 + [O]C(F)F; 168
N-O: Cc1cccc(N(C=[N])OC(F)F)c1 + [OH]; 260
C-O: Cc1cccc(N([O])C=NO)c1 + F[CH]F; 267
C-N: Cc1cccc([N]OC(F)F)c1 + [CH]=NO; 288
C-N: Cc1c[c]ccc1 + ON=C[N]OC(F)F; 318
O-H: Cc1cccc(N(C=N[O])OC(F)F)c1 + [H]; 359
C-H: [CH2]c1cccc(N(C=NO)OC(F)F)c1 + [H]; 377
C-C: [CH3] + ON=CN(OC(F)F)c1c[c]ccc1; 434
C-H: Cc1cccc(N([C]=NO)OC(F)F)c1 + [H]; 438
C-H: Cc1cccc(N(C=NO)O[C](F)F)c1 + [H]; 442
C-H: Cc1c[c]cc(N(C=NO)OC(F)F)c1 + [H]; 472
C-H: Cc1[c]c(N(C=NO)OC(F)F)ccc1 + [H]; 473
C-H: Cc1cc[c]c(N(C=NO)OC(F)F)c1 + [H]; 474
C-H: Cc1[c]ccc(N(C=NO)OC(F)F)c1 + [H]; 475
C-F: Cc1cccc(N(C=NO)O[CH]F)c1 + [F]; 521

### Cc1cccc(NC(=O)C2OCCCC3CCCC32)c1

C-C: Cc1cccc(N[C]=O)c1 + [CH]1OCCCC2CCCC12; 355
C-N: Cc1cccc([NH])c1 + O=[C]C1OCCCC2CCCC21; 359
C-H: Cc1cccc(NC(=O)[C]2OCCCC3CCCC23)c1 + [H]; 371
C-H: [CH2]c1cccc(NC(=O)C2OCCCC3CCCC32)c1 + [H]; 376
C-H: Cc1cccc(NC(=O)C2OCCC[C]3CCCC32)c1 + [H]; 388
C-H: Cc1cccc(NC(=O)C2OCCCC3CCC[C]32)c1 + [H]; 395
C-H: Cc1cccc(NC(=O)C2O[CH]CCC3CCCC32)c1 + [H]; 403
C-H: Cc1cccc(NC(=O)C2OCCCC3C[CH]CC32)c1 + [H]; 404
C-H: Cc1cccc(NC(=O)C2OCCCC3[CH]CCC32)c1 + [H]; 405
C-H: Cc1cccc(NC(=O)C2OC[CH]CC3CCCC32)c1 + [H]; 406
C-H: Cc1cccc(NC(=O)C2OCC[CH]C3CCCC32)c1 + [H]; 406
C-H: Cc1cccc(NC(=O)C2OCCCC3CC[CH]C32)c1 + [H]; 408
N-H: Cc1cccc([N]C(=O)C2OCCCC3CCCC32)c1 + [H]; 418
C-C: [CH3] + O=C(Nc1c[c]ccc1)C1OCCCC2CCCC21; 431
C-H: Cc1c[c]cc(NC(=O)C2OCCCC3CCCC32)c1 + [H]; 470
C-H: Cc1[c]c(NC(=O)C2OCCCC3CCCC32)ccc1 + [H]; 472
C-H: Cc1cc[c]c(NC(=O)C2OCCCC3CCCC32)c1 + [H]; 474
C-N: Cc1c[c]ccc1 + [NH]C(=O)C1OCCCC2CCCC21; 480

### Cc1cccc(NN)c1

N-N: Cc1cccc([NH])c1 + [NH2]; 225
N-H: Cc1cccc([N]N)c1 + [H]; 317
N-H: Cc1cccc(N[NH])c1 + [H]; 334
C-N: Cc1c[c]ccc1 + [NH]N; 351
C-H: [CH2]c1cccc(NN)c1 + [H]; 374
C-C: [CH3] + NNc1c[c]ccc1; 431
C-H: Cc1c[c]cc(NN)c1 + [H]; 470
C-H: Cc1[c]c(NN)ccc1 + [H]; 471
C-H: Cc1cc[c]c(NN)c1 + [H]; 473
C-H: Cc1[c]ccc(NN)c1 + [H]; 475